Computed enthalpies of homolysis of FCc1csnn1 (isolated molecules, 298.15 K, ±0.4 kcal/mol):

bond: radicals formed | enthalpy of homolysis (kcal/mol)
- C-H: FCc1[c]snn1 + [H] | 120.1
- C-C: [CH2]F + [c]1csnn1 | 108.1
- C-F: [F] + [CH2]c1csnn1 | 100.2
- C-H: F[CH]c1csnn1 + [H] | 90.0